Geometry (calculated, isolated molecules, Å, at the energy minimum)

26
C10H11F3N2
H 0.6833 -0.9367 3.4491
H 1.3482 2.0172 -0.2385
H 2.4149 0.6374 -0.5096
F -0.2696 0.8618 -4.3066
H 1.6230 -1.5159 1.2559
N -1.5737 0.3960 3.8852
C 0.5965 -1.0349 -1.2171
C -1.7355 0.3488 1.4642
C 0.6752 -0.9942 1.3050
C 0.1464 -0.6708 2.5477
N 1.1637 1.2219 -2.1458
H -2.5702 0.5345 3.9015
C -1.0691 0.0069 2.6428
H -2.6770 0.8801 1.5181
C -0.2503 -0.1498 -3.4610
H 0.0555 -1.8827 -1.6381
C -1.2001 0.0178 0.2277
H 1.6298 -1.3611 -1.0837
C 0.0149 -0.6588 0.1265
C 1.9742 1.5181 -0.9790
C 0.5799 0.1018 -2.2172
H -1.2735 -0.1813 4.6526
H -1.7401 0.2929 -0.6689
H 2.7625 2.2044 -1.2751
F -1.5228 -0.4259 -3.1207
F 0.2138 -1.2275 -4.1151

Structure: C/N=C(\Cc1ccc(N)cc1)C(F)(F)F

29
C10H14N2O2S
O 0.4756 1.2694 2.8623
C 1.3267 -0.4511 1.1046
C -1.2969 0.7218 0.0454
H -2.5214 -1.3675 -2.9548
H -3.9403 1.9216 -2.6370
C -2.1391 1.2920 -0.8973
H -2.4455 2.3247 -0.7896
H 1.6725 -1.8169 -1.0507
H 3.0200 1.9048 1.8592
C 0.0368 -1.2234 0.9527
H 0.2838 -2.2464 0.6626
C -2.5957 0.5493 -1.9891
H -0.9609 1.3111 0.8894
H -3.9672 0.4934 -3.4821
C -1.3354 -1.3398 -1.1668
S 1.5277 0.3007 2.7165
C -0.8814 -0.6049 -0.0763
H 1.5294 -0.1740 -1.6793
N -3.3955 1.1430 -2.9684
H 3.1864 1.5928 3.6165
C 2.1385 -0.8303 -1.0570
C 3.0695 1.1455 2.6317
H 3.1302 -0.9026 -1.4933
H -1.0271 -2.3716 -1.2834
N 2.2565 -0.2499 0.2725
H -0.4544 -1.2796 1.9250
C -2.1823 -0.7768 -2.1135
O 1.6302 -0.7661 3.6709
H 3.8594 0.4306 2.4295

Structure: C/N=C(\Cc1ccc(N)cc1)S(C)(=O)=O

27
C10H14N2S
H 2.3255 -0.8483 1.3410
C 0.5278 2.3542 0.7683
C -1.2292 0.9056 1.3216
C 0.3905 -0.7983 0.4210
N 2.3750 -2.2834 -2.9893
C -3.6980 2.0452 1.0173
C 0.3404 -1.5684 -1.8752
C -0.3069 -1.0620 -0.7578
C 1.7119 -1.8303 -1.8450
C 1.7583 -1.0531 0.4414
H -3.4093 2.2987 0.0018
H -0.9141 -1.0521 2.1092
H 3.4819 -1.7466 -0.6322
H -3.3915 2.8431 1.6868
H -0.2186 -1.7593 -2.7824
H -1.3710 -0.8662 -0.8039
S -2.9318 0.4991 1.5069
H 0.4167 0.0557 2.3811
H 0.6696 3.4306 0.8160
C -0.3204 -0.2634 1.6420
N -0.8880 2.0652 0.9335
H 1.7876 -2.7918 -3.6290
H 3.2240 -2.7894 -2.7989
H -4.7719 1.8877 1.0803
H 0.8658 2.0060 -0.2093
C 2.4158 -1.5630 -0.6713
H 1.1599 1.8846 1.5261

Structure: C/N=C(\Cc1ccc(N)cc1)SC